Calculated geometry (isolated molecules, Å, at the energy minimum)

47
C15H25N3O2S2
C 1.0260 -0.9435 0.8846
H 3.1038 1.3469 -0.1183
H -0.5264 -3.7622 -0.4895
C 0.6079 -2.4022 0.7080
S -4.8032 1.1809 -0.2631
C 1.1068 1.8620 0.5180
H -0.8347 -0.3644 -1.7156
H 1.5012 -0.8401 -1.1999
C -3.6830 -0.1064 -0.1612
C 2.0769 1.0687 -0.3530
H 2.7628 0.7138 3.1899
H 0.1122 -0.3533 0.8720
C 1.7119 -0.7400 2.2276
H 0.2479 -2.5165 -1.4272
H -4.2933 -1.2694 1.5357
H 1.8801 2.5823 2.4032
O 2.8897 0.7877 -2.8215
H -2.5051 -3.0589 1.0465
H 2.2146 3.4226 -3.2742
H 0.9702 -0.8952 3.0261
C -0.2943 -2.6948 -0.4951
C -1.6234 -1.9431 -0.5680
H 0.0884 1.5619 0.2755
H 3.2034 3.4123 -1.7911
C -2.6971 1.5551 -1.4106
C -2.4271 -2.0178 0.7301
C -2.5509 0.2557 -0.8481
N 2.3282 0.5794 2.2885
H -1.9390 2.0517 -2.0006
H -4.4635 -2.0913 -0.0042
C 1.9155 -0.4702 -0.2619
N -3.8451 2.1603 -1.1803
H 1.1817 2.9240 0.2841
N -1.4096 -0.5383 -0.9027
C 1.4059 1.6774 2.0258
H -2.2280 -2.4261 -1.3511
O 0.4929 1.2885 -2.4475
H -1.8902 -1.4729 1.5094
H 0.4550 1.5624 2.5636
C 2.2195 3.2126 -2.2070
H 2.9047 -0.9194 -0.1677
C -3.8238 -1.4103 0.5613
H 1.5051 -3.0233 0.6202
H 0.1026 -2.7307 1.6205
H 1.4462 3.7867 -1.7077
S 1.8756 1.4830 -2.0809
H 2.5010 -1.4855 2.3575
SMILES: CS(=O)(=O)[C@H]1CCNC[C@H](CC[C@H]2CCc3sncc3N2)C1

47
C15H25N3O2S2
H -1.7688 -3.2616 0.1919
H 1.2370 1.1199 1.6101
H 3.0081 -0.6953 -1.1506
H -2.0773 -2.4925 -1.3681
C -1.5232 -0.2245 2.2833
H 0.4055 -0.9035 1.6431
C 2.8119 -0.2829 -2.1423
C 1.5727 3.3504 -0.4694
H -1.2240 -0.3410 -0.3824
H -1.3492 -0.3929 3.3487
H 0.8743 1.0805 3.3787
N 2.5495 4.2359 -0.4735
C 0.6776 1.5680 2.4270
H -0.7337 -2.1756 1.9609
H -3.5603 0.0296 2.8945
C 1.3261 0.0663 -2.2436
C -3.5461 -1.6481 1.5404
C -2.0415 -2.3080 -0.2922
H 0.9051 2.6296 2.4999
S -1.0538 1.4963 2.0758
H 0.0280 1.2484 -1.0881
H 3.7536 1.1762 -3.4358
H 3.0496 -1.0541 -2.8755
C -0.6364 -1.1905 1.4953
H -3.0960 -2.4553 2.1381
C -0.9159 -1.3164 -0.0043
C 1.8516 2.1078 -1.1043
O -1.7431 2.2407 3.0910
N -3.3577 -1.8420 0.1074
H 1.2310 -1.5073 -0.1999
C 0.3387 -1.7783 -0.7645
H 1.1687 0.5423 -3.2228
C 0.4340 -1.1731 -2.1697
C -3.0334 -0.2852 1.9952
C 3.7028 0.9435 -2.3699
H -4.0507 -2.4930 -0.2334
O -1.2291 1.8772 0.6962
S 3.8542 3.6032 -1.2569
H 0.3332 -2.8699 -0.8245
H 0.6278 3.6022 -0.0070
H -0.5698 -0.9138 -2.5184
N 1.0043 0.9996 -1.1663
H -3.2888 0.4234 1.2060
H 0.8268 -1.8979 -2.8848
C 3.1230 2.1025 -1.6210
H -4.6186 -1.6751 1.7289
H 4.7223 0.7343 -2.0433
SMILES: CS(=O)(=O)[C@H]1CCNC[C@H](CC[C@@H]2CCc3sncc3N2)C1

24
C7H12N2O2S
H -1.9499 -1.0999 0.0782
H 2.9053 -0.9017 -0.6669
C 1.8323 -0.9855 -0.8278
N 1.3346 -2.1110 -0.0486
C -0.6646 -0.6873 1.6650
C -0.7508 2.5204 0.9370
H -0.3687 -2.5060 -1.1599
O -0.9097 2.4932 -1.6458
H 1.6209 -2.0250 0.9189
C -0.8807 -0.9675 0.2430
H 1.3934 0.6511 0.5076
H 1.6802 -1.2208 -1.8845
O -2.6733 1.3205 -0.3381
C 1.1447 0.3470 -0.5122
N -0.4289 -0.4837 2.7792
H -0.9035 1.8930 1.8100
H -1.3773 3.4084 0.9925
H -0.4213 -3.0732 0.5087
C -0.1030 -2.2529 -0.1313
H 0.2906 2.8043 0.8207
C -0.3614 0.1680 -0.6478
H 1.4872 1.1250 -1.1948
S -1.2989 1.6920 -0.5215
H -0.5969 -0.1083 -1.6815
SMILES: CS(=O)(=O)[C@H]1CCNC[C@H]1C#N

24
C7H12N2O2S
S 1.5435 1.3603 0.3143
C 1.2005 2.1374 1.8610
H 1.0820 -0.3719 -1.8504
H -2.1537 -1.1830 0.2868
H 1.0821 1.3967 2.6442
H -0.7877 1.0634 0.0946
N -1.0005 -1.9615 -1.3321
H -1.6958 -2.6015 -1.6885
C 0.0684 0.4198 -0.1261
H -1.2665 -2.6823 0.6031
C -1.2209 -1.7292 0.0797
H -1.9582 -0.1570 -1.9341
H 0.3146 2.7579 1.7583
H -0.9220 -0.9350 -3.1398
H 0.1579 1.0978 -2.1636
O 1.6686 2.4047 -0.6614
N -0.4849 -0.5511 3.1985
C 0.1489 0.1497 -1.6311
C -0.0495 -0.9066 0.6393
H 2.0728 2.7605 2.0478
C -0.2685 -0.7100 2.0735
H 0.8778 -1.4646 0.5030
C -1.0187 -0.7124 -2.0789
O 2.6098 0.4179 0.5019
SMILES: CS(=O)(=O)[C@H]1CCNC[C@@H]1C#N